Isomers of C6H10O3 (computed, isolated molecules, 298.15 K, machine-learned potential, ±0.4 kcal/mol)

isomer	ΔH relative to the lowest isomer listed (kcal/mol)
CC[C@H]1COC(=O)[C@@H]1O	10.5
CC(=O)C[C@H]1COCO1	31.6
O=C1C[C@H](CCO)CO1	12.5
CC1([C@H]2CO2)OCCO1	55.1
COC[C@H]1CCOC1=O	22.2
CC[C@H]1C(=O)OC[C@H]1O	10.5
CC(=O)C1(C)OCCO1	28.8
O=C1OCC[C@H]1CCO	11.3
O=C(O)[C@H]1CCC[C@H]1O	0.0
O=C(OO)C1CCCC1	61.3
COC(=O)[C@H]1C[C@@H]1CO	32.1
COC[C@H]1COC(=O)C1	21.9